# Electron affinities of radicals, calculated (isolated molecules, 298.15 K, ±2 kJ/mol)

{"radical": "[NH]C(=O)CNCC(=O)O", "anion": "[NH-]C(=O)CNCC(=O)O", "electron_affinity_kj_per_mol": 374.0}
{"radical": "NC(=O)[CH]NCC(=O)O", "anion": "NC(=O)[CH-]NCC(=O)O", "electron_affinity_kj_per_mol": 149.4}
{"radical": "NC(=O)CN[CH]C(=O)O", "anion": "NC(=O)CN[CH-]C(=O)O", "electron_affinity_kj_per_mol": 148.1}
{"radical": "[C]#CCOCC", "anion": "[C-]#CCOCC", "electron_affinity_kj_per_mol": 301.0}
{"radical": "N#Cc1cnc(C[O])nc1", "anion": "N#Cc1cnc(C[O-])nc1", "electron_affinity_kj_per_mol": 239.3}